Computed effects of one substituent (isolated molecules, 298.15 K, ±0.5 kcal/mol):

**Bond dissociation enthalpy**

{"substituent": "phenyl", "molecule": "CSc1ccc(-c2ccccc2)cc1", "product": "CSc1[c]cc(-c2ccccc2)cc1 + [H]", "bond_dissociation_enthalpy_kcal_per_mol": 111.1}
{"substituent": "H", "molecule": "CSc1ccccc1", "product": "CSc1[c]cccc1 + [H]", "bond_dissociation_enthalpy_kcal_per_mol": 111.2}
{"substituent": "isopropyl", "molecule": "CSc1ccc(C(C)C)cc1", "product": "CSc1[c]cc(C(C)C)cc1 + [H]", "bond_dissociation_enthalpy_kcal_per_mol": 111.2}
{"substituent": "bromo", "molecule": "CSc1ccc(Br)cc1", "product": "CSc1[c]cc(Br)cc1 + [H]", "bond_dissociation_enthalpy_kcal_per_mol": 111.3}
{"substituent": "cyclopropyl", "molecule": "CSc1ccc(C2CC2)cc1", "product": "CSc1[c]cc(C2CC2)cc1 + [H]", "bond_dissociation_enthalpy_kcal_per_mol": 111.3}
{"substituent": "acetoxy", "molecule": "CSc1ccc(OC(C)=O)cc1", "product": "CSc1[c]cc(OC(C)=O)cc1 + [H]", "bond_dissociation_enthalpy_kcal_per_mol": 111.8}
{"substituent": "aminomethyl", "molecule": "CSc1ccc(CN)cc1", "product": "CSc1[c]cc(CN)cc1 + [H]", "bond_dissociation_enthalpy_kcal_per_mol": 111.8}
{"substituent": "fluoro", "molecule": "CSc1ccc(F)cc1", "product": "CSc1[c]cc(F)cc1 + [H]", "bond_dissociation_enthalpy_kcal_per_mol": 111.9}
{"substituent": "ethyl", "molecule": "CCc1ccc(SC)cc1", "product": "CCc1c[c]c(SC)cc1 + [H]", "bond_dissociation_enthalpy_kcal_per_mol": 112.0}
{"substituent": "methoxy", "molecule": "COc1ccc(SC)cc1", "product": "COc1c[c]c(SC)cc1 + [H]", "bond_dissociation_enthalpy_kcal_per_mol": 112.0}
{"substituent": "oxiranyl", "molecule": "CSc1ccc(C2CO2)cc1", "product": "CSc1[c]cc(C2CO2)cc1 + [H]", "bond_dissociation_enthalpy_kcal_per_mol": 112.1}
{"substituent": "dimethylamino", "molecule": "CSc1ccc(N(C)C)cc1", "product": "CSc1[c]cc(N(C)C)cc1 + [H]", "bond_dissociation_enthalpy_kcal_per_mol": 112.1}
{"substituent": "tert-butyl", "molecule": "CSc1ccc(C(C)(C)C)cc1", "product": "CSc1[c]cc(C(C)(C)C)cc1 + [H]", "bond_dissociation_enthalpy_kcal_per_mol": 112.2}
{"substituent": "methoxycarbonyl", "molecule": "COC(=O)c1ccc(SC)cc1", "product": "COC(=O)c1c[c]c(SC)cc1 + [H]", "bond_dissociation_enthalpy_kcal_per_mol": 112.4}
{"substituent": "formyl", "molecule": "CSc1ccc(C=O)cc1", "product": "CSc1[c]cc(C=O)cc1 + [H]", "bond_dissociation_enthalpy_kcal_per_mol": 112.5}
{"substituent": "methylsulfonyl", "molecule": "CSc1ccc(S(C)(=O)=O)cc1", "product": "CSc1[c]cc(S(C)(=O)=O)cc1 + [H]", "bond_dissociation_enthalpy_kcal_per_mol": 112.6}
{"substituent": "trifluoromethyl", "molecule": "CSc1ccc(C(F)(F)F)cc1", "product": "CSc1[c]cc(C(F)(F)F)cc1 + [H]", "bond_dissociation_enthalpy_kcal_per_mol": 112.7}
{"substituent": "cyano", "molecule": "CSc1ccc(C#N)cc1", "product": "CSc1[c]cc(C#N)cc1 + [H]", "bond_dissociation_enthalpy_kcal_per_mol": 112.8}
{"substituent": "nitro", "molecule": "CSc1ccc([N+](=O)[O-])cc1", "product": "CSc1[c]cc([N+](=O)[O-])cc1 + [H]", "bond_dissociation_enthalpy_kcal_per_mol": 112.9}
{"substituent": "carbamoyl", "molecule": "CSc1ccc(C(N)=O)cc1", "product": "CSc1[c]cc(C(N)=O)cc1 + [H]", "bond_dissociation_enthalpy_kcal_per_mol": 113.5}

**Deprotonation enthalpy**

{"substituent": "acetyl", "molecule": "CC(=O)CC(O)CC(=O)N=[N+]=[N-]", "product": "CC(=O)CC([O-])CC(=O)N=[N+]=[N-]", "deprotonation_enthalpy_kcal_per_mol": 356.2}
{"substituent": "formyl", "molecule": "[N-]=[N+]=NC(=O)CC(O)CC=O", "product": "[N-]=[N+]=NC(=O)CC([O-])CC=O", "deprotonation_enthalpy_kcal_per_mol": 357.4}
{"substituent": "tert-butyl", "molecule": "CC(C)(C)CC(O)CC(=O)N=[N+]=[N-]", "product": "CC(C)(C)CC([O-])CC(=O)N=[N+]=[N-]", "deprotonation_enthalpy_kcal_per_mol": 361.1}
{"substituent": "phenyl", "molecule": "[N-]=[N+]=NC(=O)CC(O)Cc1ccccc1", "product": "[N-]=[N+]=NC(=O)CC([O-])Cc1ccccc1", "deprotonation_enthalpy_kcal_per_mol": 361.9}
{"substituent": "aminomethyl", "molecule": "[N-]=[N+]=NC(=O)CC(O)CCN", "product": "[N-]=[N+]=NC(=O)CC([O-])CCN", "deprotonation_enthalpy_kcal_per_mol": 362.5}
{"substituent": "ethyl", "molecule": "CCCC(O)CC(=O)N=[N+]=[N-]", "product": "CCCC([O-])CC(=O)N=[N+]=[N-]", "deprotonation_enthalpy_kcal_per_mol": 364.3}
{"substituent": "H", "molecule": "CC(O)CC(=O)N=[N+]=[N-]", "product": "CC([O-])CC(=O)N=[N+]=[N-]", "deprotonation_enthalpy_kcal_per_mol": 365.6}